Conformers, computed (isolated molecules, atoms numbered as in the SMILES, hydrogens last, ±0.4 kJ/mol)

**C=CCOC(=O)Cc1ccc(C(F)(F)F)cc1**

{"conformer": "1", "shape": "C1-C2-C3-O4 0°; C2-C3-O4-C5 -89°; C3-O4-C5-O6 -4°; O4-C5-C7-C8 -80°; C5-C7-C8-C9 -78°", "delta_e_kj_per_mol": 0.0}
{"conformer": "2", "shape": "C1-C2-C3-O4 -3°; C2-C3-O4-C5 -88°; C3-O4-C5-O6 -5°; O4-C5-C7-C8 -81°; C5-C7-C8-C9 103°", "delta_e_kj_per_mol": 0.0}
{"conformer": "3", "shape": "C1-C2-C3-O4 -118°; C2-C3-O4-C5 -81°; C3-O4-C5-O6 -3°; O4-C5-C7-C8 -89°; C5-C7-C8-C9 -89°", "delta_e_kj_per_mol": 1.7}
{"conformer": "4", "shape": "C1-C2-C3-O4 -122°; C2-C3-O4-C5 -175°; C3-O4-C5-O6 -2°; O4-C5-C7-C8 -85°; C5-C7-C8-C9 -80°", "delta_e_kj_per_mol": 2.7}
{"conformer": "5", "shape": "C1-C2-C3-O4 -123°; C2-C3-O4-C5 -172°; C3-O4-C5-O6 -2°; O4-C5-C7-C8 -78°; C5-C7-C8-C9 96°", "delta_e_kj_per_mol": 2.7}

**C=CCOC(=O)Cc1ccc([N+](=O)[O-])cc1**

{"conformer": "1", "shape": "C1-C2-C3-O4 -118°; C2-C3-O4-C5 -79°; C3-O4-C5-O6 -2°; O4-C5-C7-C8 -89°; C5-C7-C8-C9 -73°", "delta_e_kj_per_mol": 0.0}
{"conformer": "2", "shape": "C1-C2-C3-O4 -115°; C2-C3-O4-C5 -78°; C3-O4-C5-O6 -3°; O4-C5-C7-C8 -80°; C5-C7-C8-C9 -78°", "delta_e_kj_per_mol": 0.1}
{"conformer": "3", "shape": "C1-C2-C3-O4 -121°; C2-C3-O4-C5 -177°; C3-O4-C5-O6 -1°; O4-C5-C7-C8 -86°; C5-C7-C8-C9 -82°", "delta_e_kj_per_mol": 1.3}
{"conformer": "4", "shape": "C1-C2-C3-O4 2°; C2-C3-O4-C5 -179°; C3-O4-C5-O6 -2°; O4-C5-C7-C8 -85°; C5-C7-C8-C9 -79°", "delta_e_kj_per_mol": 1.7}
{"conformer": "5", "shape": "C1-C2-C3-O4 3°; C2-C3-O4-C5 -175°; C3-O4-C5-O6 -2°; O4-C5-C7-C8 -77°; C5-C7-C8-C9 -81°", "delta_e_kj_per_mol": 1.8}

**C=CCOC(=O)Cc1ccccc1**

{"conformer": "1", "shape": "C1-C2-C3-O4 -1°; C2-C3-O4-C5 -89°; C3-O4-C5-O6 -5°; O4-C5-C7-C8 -79°; C5-C7-C8-C9 -74°", "delta_e_kj_per_mol": 0.0}
{"conformer": "2", "shape": "C1-C2-C3-O4 -123°; C2-C3-O4-C5 -174°; C3-O4-C5-O6 -2°; O4-C5-C7-C8 -81°; C5-C7-C8-C9 -82°", "delta_e_kj_per_mol": 3.1}
{"conformer": "3", "shape": "C1-C2-C3-O4 -126°; C2-C3-O4-C5 -169°; C3-O4-C5-O6 -3°; O4-C5-C7-C8 -78°; C5-C7-C8-C9 99°", "delta_e_kj_per_mol": 3.3}
{"conformer": "4", "shape": "C1-C2-C3-O4 2°; C2-C3-O4-C5 -178°; C3-O4-C5-O6 -2°; O4-C5-C7-C8 -83°; C5-C7-C8-C9 -81°", "delta_e_kj_per_mol": 3.4}
{"conformer": "5", "shape": "C1-C2-C3-O4 -125°; C2-C3-O4-C5 -177°; C3-O4-C5-O6 2°; O4-C5-C7-C8 88°; C5-C7-C8-C9 81°", "delta_e_kj_per_mol": 3.4}

**C=CCOC(=O)Cc1cccs1**

{"conformer": "1", "shape": "C1-C2-C3-O4 -2°; C2-C3-O4-C5 -88°; C3-O4-C5-O6 -6°; O4-C5-C7-C8 -76°; C5-C7-C8-C9 -75°", "delta_e_kj_per_mol": 0.0}
{"conformer": "2", "shape": "C1-C2-C3-O4 -119°; C2-C3-O4-C5 -79°; C3-O4-C5-O6 -4°; O4-C5-C7-C8 -81°; C5-C7-C8-C9 -93°", "delta_e_kj_per_mol": 2.1}
{"conformer": "3", "shape": "C1-C2-C3-O4 4°; C2-C3-O4-C5 -172°; C3-O4-C5-O6 -3°; O4-C5-C7-C8 -73°; C5-C7-C8-C9 -96°", "delta_e_kj_per_mol": 2.4}
{"conformer": "4", "shape": "C1-C2-C3-O4 -119°; C2-C3-O4-C5 -80°; C3-O4-C5-O6 -3°; O4-C5-C7-C8 -91°; C5-C7-C8-C9 -69°", "delta_e_kj_per_mol": 2.9}
{"conformer": "5", "shape": "C1-C2-C3-O4 5°; C2-C3-O4-C5 -175°; C3-O4-C5-O6 -1°; O4-C5-C7-C8 -54°; C5-C7-C8-C9 102°", "delta_e_kj_per_mol": 3.5}

**C#CC[C@H](C=C)OC=N**

{"conformer": "1", "shape": "C2-C3-C4-C5 -63°; C3-C4-C5-C6 -122°; C3-C4-O7-C8 -81°; C4-O7-C8-N9 2°", "delta_e_kj_per_mol": 0.0}
{"conformer": "2", "shape": "C2-C3-C4-C5 59°; C3-C4-C5-C6 114°; C3-C4-O7-C8 -79°; C4-O7-C8-N9 0°", "delta_e_kj_per_mol": 1.5}
{"conformer": "3", "shape": "C2-C3-C4-C5 61°; C3-C4-C5-C6 -122°; C3-C4-O7-C8 -79°; C4-O7-C8-N9 0°", "delta_e_kj_per_mol": 3.0}
{"conformer": "4", "shape": "C2-C3-C4-C5 -71°; C3-C4-C5-C6 5°; C3-C4-O7-C8 -82°; C4-O7-C8-N9 1°", "delta_e_kj_per_mol": 4.6}
{"conformer": "5", "shape": "C2-C3-C4-C5 64°; C3-C4-C5-C6 9°; C3-C4-O7-C8 -78°; C4-O7-C8-N9 0°", "delta_e_kj_per_mol": 5.7}

**C=C[C@H](Br)OC=N**

{"conformer": "1", "shape": "C1-C2-C3-Br4 122°; C2-C3-O5-C6 -158°; C3-O5-C6-N7 3°", "delta_e_kj_per_mol": 0.0}
{"conformer": "2", "shape": "C1-C2-C3-Br4 -9°; C2-C3-O5-C6 -154°; C3-O5-C6-N7 3°", "delta_e_kj_per_mol": 5.8}
{"conformer": "3", "shape": "C1-C2-C3-Br4 -120°; C2-C3-O5-C6 -97°; C3-O5-C6-N7 1°", "delta_e_kj_per_mol": 6.9}
{"conformer": "4", "shape": "C1-C2-C3-Br4 121°; C2-C3-O5-C6 -165°; C3-O5-C6-N7 -8°", "delta_e_kj_per_mol": 9.9}
{"conformer": "5", "shape": "C1-C2-C3-Br4 -112°; C2-C3-O5-C6 -167°; C3-O5-C6-N7 -177°", "delta_e_kj_per_mol": 11.8}